Conformers (calculated, gas phase, atoms numbered as in the SMILES, hydrogens last, ±0.1 kcal/mol)

**CNc1cccc([C@H]([C@H]2C[C@H](Cl)CS2)S(C)(=O)=O)c1**

conformer	shape	energy above the lowest (kcal/mol)
1	C1-N2-C3-C4 -169°; C6-C7-C8-C9 -99°; C7-C8-C9-C10 -44°; C7-C8-S15-C16 -51°	0.00
2	C1-N2-C3-C4 -17°; C6-C7-C8-C9 -97°; C7-C8-C9-C10 -44°; C7-C8-S15-C16 -53°	0.37
3	C1-N2-C3-C4 17°; C6-C7-C8-C9 81°; C7-C8-C9-C10 -43°; C7-C8-S15-C16 -51°	0.58
4	C1-N2-C3-C4 -165°; C6-C7-C8-C9 -103°; C7-C8-C9-C10 -49°; C7-C8-S15-C16 -51°	1.30
5	C1-N2-C3-C4 -17°; C6-C7-C8-C9 -124°; C7-C8-C9-C10 49°; C7-C8-S15-C16 -50°	1.34

**FC(F)(F)c1ccc2cccc(Cc3ncno3)c2c1**

conformer	shape	energy above the lowest (kcal/mol)
1	F1-C2-C5-C6 60°; C11-C12-C13-C14 104°; C12-C13-C14-N15 105°	0.00
2	F1-C2-C5-C6 -53°; C11-C12-C13-C14 112°; C12-C13-C14-N15 -46°	0.76
3	F1-C2-C5-C6 178°; C11-C12-C13-C14 -93°; C12-C13-C14-N15 96°	0.80
4	F1-C2-C5-C6 -178°; C11-C12-C13-C14 -2°; C12-C13-C14-N15 99°	0.99

**CC(C)(C)c1cncc(O)c1**

conformer	shape	energy above the lowest (kcal/mol)
1	C1-C2-C5-C6 -60°; C8-C9-O10-H23 0°	0.00
2	C1-C2-C5-C6 0°; C8-C9-O10-H23 0°	0.04
3	C1-C2-C5-C6 0°; C8-C9-O10-H23 -179°	0.59

**C=C(/C=C/c1ccccc1)C(F)F**

conformer	shape	energy above the lowest (kcal/mol)
1	C1-C2-C3-C4 -180°; C3-C4-C5-C6 -3°; C1-C2-C11-F12 120°	0.00
2	C1-C2-C3-C4 -28°; C3-C4-C5-C6 173°; C1-C2-C11-F12 123°	1.31
3	C1-C2-C3-C4 -32°; C3-C4-C5-C6 -14°; C1-C2-C11-F12 122°	2.32

**OCC[C@H](O)[C@@H](O)COC(F)(F)F**

conformer	shape	energy above the lowest (kcal/mol)
1	H14-O1-C2-C3 -175°; O1-C2-C3-C4 62°; C2-C3-C4-O5 -69°; C3-C4-O5-H20 40°; C3-C4-C6-O7 67°; hydrogen bond O5-H···O1 1.91 Å; hydrogen bond O7-H···O5 2.14 Å	0.00
2	H14-O1-C2-C3 -53°; O1-C2-C3-C4 76°; C2-C3-C4-O5 -52°; C3-C4-O5-H20 -171°; C3-C4-C6-O7 177°; hydrogen bond O1-H···O5 1.99 Å; hydrogen bond O5-H···O7 2.17 Å	0.71
3	H14-O1-C2-C3 -174°; O1-C2-C3-C4 61°; C2-C3-C4-O5 -74°; C3-C4-O5-H20 45°; C3-C4-C6-O7 -61°; hydrogen bond O5-H···O1 1.97 Å	0.83
4	H14-O1-C2-C3 173°; O1-C2-C3-C4 -63°; C2-C3-C4-O5 -63°; C3-C4-O5-H20 170°; C3-C4-C6-O7 74°; hydrogen bond O5-H···O9 2.13 Å; hydrogen bond O7-H···O5 2.11 Å	1.57
5	H14-O1-C2-C3 -176°; O1-C2-C3-C4 61°; C2-C3-C4-O5 -74°; C3-C4-O5-H20 44°; C3-C4-C6-O7 -65°; hydrogen bond O5-H···O1 1.95 Å; hydrogen bond O7-H···O9 2.21 Å	2.00

**FC(F)(F)c1ccc(CC[C@H](Br)C2CCC2)cc1**

conformer	shape	energy above the lowest (kcal/mol)
1	F1-C2-C5-C6 -86°; C7-C8-C9-C10 -76°; C8-C9-C10-C11 -58°; C9-C10-C11-Br12 -64°; C10-C11-C13-C14 -172°	0.00
2	F1-C2-C5-C6 -167°; C7-C8-C9-C10 -73°; C8-C9-C10-C11 -58°; C9-C10-C11-Br12 -66°; C10-C11-C13-C14 -174°	1.13
3	F1-C2-C5-C6 -112°; C7-C8-C9-C10 -77°; C8-C9-C10-C11 -59°; C9-C10-C11-Br12 -63°; C10-C11-C13-C14 174°	1.13
4	F1-C2-C5-C6 88°; C7-C8-C9-C10 89°; C8-C9-C10-C11 -179°; C9-C10-C11-Br12 -65°; C10-C11-C13-C14 -172°	1.13
5	F1-C2-C5-C6 16°; C7-C8-C9-C10 86°; C8-C9-C10-C11 -178°; C9-C10-C11-Br12 67°; C10-C11-C13-C14 -168°	1.62